# Calculated enthalpies of homolysis (gas phase, 298.15 K, ±0.5 kcal/mol)

## ClCC=CCCc1ccccc1

bond: radicals formed; enthalpy of homolysis (kcal/mol)
- C-H: ClCC=CCCc1cc[c]cc1 + hydrogen atom ([H]); 112.9
- C-H: ClCC=CCCc1c[c]ccc1 + hydrogen atom ([H]); 112.5
- C-H: ClCC=CCCc1[c]cccc1 + hydrogen atom ([H]); 112.4
- C-H: ClC[C]=CCCc1ccccc1 + hydrogen atom ([H]); 109.0
- C-H: ClCC=[C]CCc1ccccc1 + hydrogen atom ([H]); 107.9
- C-C: [CH2]CC=CCCl + phenyl radical ([c]1ccccc1); 103.2
- C-C: [CH]=CCCl + [CH2]Cc1ccccc1; 102.5
- C-C: [CH2]Cl + [CH]=CCCc1ccccc1; 99.9
- C-H: ClCC=CC[CH]c1ccccc1 + hydrogen atom ([H]); 89.2
- C-H: ClCC=C[CH]Cc1ccccc1 + hydrogen atom ([H]); 85.7
- C-H: Cl[CH]C=CCCc1ccccc1 + hydrogen atom ([H]); 84.3
- C-Cl: chlorine atom ([Cl]) + [CH2]C=CCCc1ccccc1; 70.1
- C-C: [CH2]C=CCCl + benzyl radical ([CH2]c1ccccc1); 62.9

## ClCC=CCc1ccc(Cl)cc1

- C-H: ClCC=CCc1c[c]c(Cl)cc1 + hydrogen atom ([H]); 114.3
- C-H: ClCC=CCc1[c]cc(Cl)cc1 + hydrogen atom ([H]); 112.8
- C-H: ClC[C]=CCc1ccc(Cl)cc1 + hydrogen atom ([H]); 109.3
- C-H: ClCC=[C]Cc1ccc(Cl)cc1 + hydrogen atom ([H]); 108.7
- C-C: [CH2]Cl + [CH]=CCc1ccc(Cl)cc1; 99.9
- C-Cl: ClCC=CCc1cc[c]cc1 + chlorine atom ([Cl]); 97.1
- C-C: [CH]=CCCl + [CH2]c1ccc(Cl)cc1; 89.6
- C-C: [CH2]C=CCCl + Clc1cc[c]cc1; 88.8
- C-H: Cl[CH]C=CCc1ccc(Cl)cc1 + hydrogen atom ([H]); 84.2
- C-H: ClCC=C[CH]c1ccc(Cl)cc1 + hydrogen atom ([H]); 81.3
- C-Cl: chlorine atom ([Cl]) + [CH2]C=CCc1ccc(Cl)cc1; 70.0